Molecules relaxed and distorted, calculated positions (Å). Atoms in the order of the SMILES, hydrogens last

# CC(=O)NC[C@@H](Br)c1ccccc1

Relaxed:
Positions:
C1 -1.17 -1.01 -4.19
C2 -1.15 -0.93 -2.69
O3 -1.22 -1.92 -1.98
N4 -1.04 0.32 -2.16
C5 -0.84 0.50 -0.75
C6 0.57 0.14 -0.28
Br7 1.86 1.31 -1.20
C8 0.73 0.23 1.20
C9 0.97 -0.93 1.93
C10 1.05 -0.88 3.32
C11 0.88 0.33 3.99
C12 0.64 1.49 3.26
C13 0.57 1.44 1.88
H14 -0.25 -1.49 -4.53
H15 -1.26 -0.04 -4.67
H16 -2.00 -1.64 -4.49
H17 -0.77 1.07 -2.78
H18 -1.07 1.53 -0.48
H19 -1.52 -0.17 -0.22
H20 0.82 -0.86 -0.63
H21 1.09 -1.87 1.42
H22 1.24 -1.79 3.88
H23 0.94 0.37 5.07
H24 0.52 2.43 3.78
H25 0.40 2.35 1.31

9.69 eV higher:
Positions:
C1 -1.12 -1.04 -4.12
C2 -1.16 -0.95 -2.51
O3 -1.29 -1.84 -2.14
N4 -0.92 0.40 -2.16
C5 -0.93 0.56 -0.72
C6 0.54 0.12 -0.34
Br7 1.91 1.34 -1.18
C8 0.67 0.27 1.20
C9 1.08 -0.85 1.87
C10 1.04 -0.78 3.20
C11 0.72 0.35 4.04
C12 0.67 1.45 3.38
C13 0.57 1.45 1.84
H14 -0.23 -1.48 -4.46
H15 -1.21 -0.08 -4.59
H16 -2.15 -1.60 -4.49
H17 -0.73 0.97 -2.83
H18 -1.27 1.55 -0.50
H19 -1.48 -0.07 -0.24
H20 0.91 -0.80 -0.79
H21 1.08 -1.98 1.40
H22 1.27 -1.78 3.98
H23 1.07 0.44 5.12
H24 0.47 2.37 3.76
H25 0.37 2.22 1.35

# NCCC=C=CCl

1.24 eV higher:
Positions:
N1 -1.21 -1.43 0.79
C2 -1.46 -0.02 0.85
C3 -0.35 0.97 0.63
C4 0.16 0.90 -0.76
C5 1.23 0.30 -1.19
C6 2.26 -0.27 -1.37
Cl7 2.37 -2.07 -1.76
H8 -0.73 -1.60 -0.07
H9 -0.46 -1.61 1.56
H10 -1.93 0.17 1.94
H11 -2.34 0.24 0.19
H12 -0.74 2.03 0.92
H13 0.41 0.81 1.31
H14 -0.58 1.34 -1.54
H15 3.25 0.12 -1.53

Relaxed:
Positions:
N1 -1.14 -1.40 0.80
C2 -1.51 0.00 0.91
C3 -0.38 1.01 0.66
C4 0.11 0.93 -0.75
C5 1.21 0.32 -1.11
C6 2.32 -0.30 -1.42
Cl7 2.34 -2.01 -1.74
H8 -0.71 -1.59 -0.10
H9 -0.44 -1.64 1.49
H10 -1.92 0.16 1.90
H11 -2.32 0.19 0.20
H12 -0.75 2.02 0.86
H13 0.44 0.80 1.35
H14 -0.52 1.34 -1.53
H15 3.28 0.18 -1.51

# O=C(C[SiH3])OCc1ccccc1

Relaxed:
Positions:
O1 0.04 -1.14 -2.23
C2 -0.71 -0.22 -2.02
C3 -0.80 1.03 -2.82
Si4 0.39 2.34 -2.15
O5 -1.57 -0.18 -0.98
C6 -1.46 -1.28 -0.04
C7 -0.41 -1.00 0.99
C8 -0.71 -0.24 2.11
C9 0.26 0.05 3.06
C10 1.56 -0.42 2.89
C11 1.87 -1.18 1.77
C12 0.89 -1.47 0.82
H13 -1.81 1.43 -2.80
H14 -0.51 0.80 -3.85
H15 0.03 2.67 -0.76
H16 0.27 3.54 -3.00
H17 1.77 1.83 -2.20
H18 -2.45 -1.33 0.42
H19 -1.26 -2.19 -0.59
H20 -1.72 0.13 2.25
H21 0.01 0.64 3.93
H22 2.32 -0.20 3.62
H23 2.88 -1.56 1.63
H24 1.14 -2.05 -0.06

5.46 eV higher:
Positions:
O1 0.14 -1.22 -2.17
C2 -0.68 -0.28 -1.99
C3 -0.67 1.17 -2.94
Si4 0.29 2.27 -2.19
O5 -1.64 -0.19 -1.00
C6 -1.41 -1.23 0.14
C7 -0.37 -1.03 1.04
C8 -0.86 -0.25 2.36
C9 0.24 0.04 3.09
C10 1.48 -0.41 2.77
C11 1.92 -1.21 1.71
C12 0.94 -1.52 0.81
H13 -1.83 1.56 -2.77
H14 -0.55 0.78 -3.89
H15 -0.01 2.70 -0.82
H16 0.34 3.53 -2.98
H17 1.73 1.78 -2.14
H18 -2.44 -1.22 0.44
H19 -1.16 -2.10 -0.64
H20 -1.69 0.09 2.28
H21 0.14 0.64 3.93
H22 2.26 -0.09 3.75
H23 2.94 -1.70 1.63
H24 1.05 -1.97 -0.25

# C#CCO/C=C/C(F)F

0.37 eV higher:
Positions:
C1 2.26 -1.68 -0.84
C2 1.15 -1.39 -1.20
C3 -0.21 -1.06 -1.64
O4 -0.43 0.28 -1.79
C5 -0.56 0.97 -0.48
C6 -0.45 0.44 0.74
C7 -0.64 1.31 1.92
F8 -1.67 0.85 2.69
F9 0.46 1.29 2.72
H10 3.25 -1.92 -0.53
H11 -0.94 -1.54 -0.99
H12 -0.36 -1.40 -2.66
H13 -0.77 2.02 -0.63
H14 -0.21 -0.59 0.93
H15 -0.86 2.35 1.66

Relaxed:
Positions:
C1 2.26 -1.68 -0.84
C2 1.15 -1.39 -1.20
C3 -0.21 -1.06 -1.64
O4 -0.44 0.35 -1.67
C5 -0.56 0.97 -0.48
C6 -0.45 0.44 0.74
C7 -0.64 1.31 1.92
F8 -1.67 0.85 2.69
F9 0.46 1.29 2.72
H10 3.25 -1.92 -0.53
H11 -0.94 -1.54 -0.99
H12 -0.36 -1.40 -2.66
H13 -0.77 2.02 -0.63
H14 -0.21 -0.59 0.93
H15 -0.86 2.35 1.66

# C#C/C=N\C(=O)Cc1ccc(C#N)cc1

0.54 eV higher:
Positions:
C1 -0.21 -2.55 0.68
C2 0.15 -1.82 1.57
C3 0.52 -0.96 2.65
N4 1.40 -0.04 2.60
C5 2.15 0.19 1.42
O6 3.10 -0.48 1.12
C7 1.68 1.41 0.63
C8 0.51 1.01 -0.22
C9 0.72 0.31 -1.41
C10 -0.35 -0.13 -2.17
C11 -1.66 0.12 -1.74
C12 -2.77 -0.34 -2.51
N13 -3.67 -0.72 -3.14
C14 -1.88 0.83 -0.56
C15 -0.80 1.27 0.19
H16 -0.51 -3.19 -0.12
H17 0.01 -1.11 3.59
H18 2.52 1.73 0.02
H19 1.35 2.36 1.46
H20 1.73 0.10 -1.73
H21 -0.19 -0.68 -3.09
H22 -2.89 1.03 -0.23
H23 -0.97 1.82 1.11

Relaxed:
Positions:
C1 -0.21 -2.55 0.68
C2 0.15 -1.82 1.57
C3 0.52 -0.96 2.65
N4 1.40 -0.04 2.60
C5 2.15 0.19 1.42
O6 3.10 -0.48 1.12
C7 1.68 1.41 0.63
C8 0.51 1.01 -0.22
C9 0.72 0.31 -1.41
C10 -0.35 -0.13 -2.17
C11 -1.66 0.12 -1.74
C12 -2.77 -0.34 -2.51
N13 -3.67 -0.72 -3.14
C14 -1.88 0.83 -0.56
C15 -0.80 1.27 0.19
H16 -0.51 -3.19 -0.12
H17 0.01 -1.11 3.59
H18 2.52 1.73 0.02
H19 1.40 2.20 1.32
H20 1.73 0.10 -1.73
H21 -0.19 -0.68 -3.09
H22 -2.89 1.03 -0.23
H23 -0.97 1.82 1.11

# C=C[C@@H](COC)O/C=C/N

Relaxed:
Positions:
C1 -0.44 -2.44 0.48
C2 0.30 -1.43 0.93
C3 0.27 -0.05 0.35
C4 1.58 0.29 -0.35
O5 2.62 0.18 0.58
C6 3.87 0.50 0.01
O7 -0.73 0.11 -0.64
C8 -1.98 0.35 -0.11
C9 -2.84 1.15 -0.74
N10 -4.12 1.49 -0.27
H11 -0.36 -3.43 0.93
H12 -1.14 -2.31 -0.33
H13 1.01 -1.58 1.74
H14 0.12 0.68 1.15
H15 1.73 -0.40 -1.19
H16 1.52 1.31 -0.75
H17 3.88 1.53 -0.36
H18 4.10 -0.17 -0.82
H19 4.62 0.39 0.78
H20 -2.23 -0.18 0.80
H21 -2.54 1.64 -1.66
H22 -4.43 0.90 0.49
H23 -4.82 1.47 -1.00

8.44 eV higher:
Positions:
C1 -0.46 -2.56 0.50
C2 0.27 -1.56 0.79
C3 0.30 0.00 0.44
C4 1.52 0.20 -0.42
O5 2.62 0.22 0.68
C6 4.08 0.40 0.11
O7 -0.70 0.14 -0.65
C8 -1.87 0.28 -0.06
C9 -2.79 1.25 -0.62
N10 -4.13 1.38 -0.37
H11 -0.38 -3.34 0.92
H12 -1.20 -2.38 -0.39
H13 1.05 -1.56 1.67
H14 0.13 0.66 1.23
H15 1.72 -0.41 -1.21
H16 1.54 1.23 -0.64
H17 3.88 1.65 -0.40
H18 4.02 -0.23 -0.90
H19 4.67 0.33 0.71
H20 -2.17 -0.17 0.86
H21 -2.61 1.62 -1.66
H22 -4.52 0.89 0.49
H23 -4.57 1.45 -1.03

# OC/C(=N/O)C(F)(F)F

2.87 eV higher:
Positions:
O1 -0.96 -2.15 -0.80
C2 -0.03 -0.91 -1.14
C3 -0.15 0.10 -0.02
N4 -0.62 -0.47 1.21
O5 -0.46 0.48 2.10
C6 0.79 1.35 -0.19
F7 -0.11 2.42 0.09
F8 1.75 1.34 0.82
F9 1.35 1.35 -1.36
H10 -1.16 -1.95 -0.03
H11 -0.49 -0.40 -1.93
H12 0.91 -1.15 -1.45
H13 -0.96 0.08 2.82

Relaxed:
Positions:
O1 -0.91 -2.06 -0.88
C2 -0.13 -0.93 -1.15
C3 -0.02 -0.01 0.03
N4 -0.61 -0.35 1.10
O5 -0.46 0.56 2.13
C6 0.79 1.26 -0.12
F7 0.04 2.35 0.06
F8 1.81 1.31 0.73
F9 1.30 1.33 -1.36
H10 -1.19 -2.01 0.04
H11 -0.55 -0.38 -1.99
H12 0.88 -1.24 -1.45
H13 -0.96 0.15 2.85